Molecules relaxed and distorted: calculated positions (Å); atoms in the order of the SMILES, hydrogens last

**C[C@@H](Cl)C(F)F**

2.24 eV higher:
atom  x (Å)  y (Å)  z (Å)
C1    0.19   0.02   1.13
C2    0.64   0.20   -0.23
Cl3   1.84   -0.94  -0.70
C4    -0.60  -0.11  -1.01
F5    -1.18  -1.35  -0.68
F6    -1.51  1.05   -0.99
H7    -0.59  0.58   1.57
H8    1.01   0.08   2.03
H9    -0.12  -1.04  1.58
H10   0.97   1.35   -0.34
H11   -0.43  0.08   -2.12

Relaxed:
atom  x (Å)  y (Å)  z (Å)
C1    0.18   -0.01  1.28
C2    0.54   0.18   -0.17
Cl3   1.83   -0.95  -0.67
C4    -0.63  -0.02  -1.11
F5    -1.24  -1.20  -0.86
F6    -1.54  0.96   -0.86
H7    -0.60  0.69   1.56
H8    1.06   0.17   1.90
H9    -0.17  -1.02  1.45
H10   0.93   1.18   -0.36
H11   -0.36  0.01   -2.16

**C#CC/C=C\C=C/C#CC**

0.26 eV higher:
atom  x (Å)  y (Å)  z (Å)
C1    -1.81  -1.96  -4.15
C2    -0.89  -1.80  -3.37
C3    0.24   -1.71  -2.43
C4    -0.25  -1.54  -1.03
C5    0.01   -0.54  -0.19
C6    0.88   0.63   -0.49
C7    1.17   1.57   0.40
C8    0.71   1.65   1.73
C9    0.27   1.71   2.85
C10   -0.15  1.78   4.23
H11   -2.67  -2.04  -4.83
H12   0.83   -0.86  -2.71
H13   0.84   -2.60  -2.50
H14   -1.00  -2.29  -0.66
H15   -0.39  -0.53  0.79
H16   1.35   0.70   -1.49
H17   1.83   2.40   0.08
H18   -0.71  0.90   4.55
H19   -0.88  2.65   4.32
H20   0.61   1.99   4.94

Relaxed:
atom  x (Å)  y (Å)  z (Å)
C1    -1.81  -1.95  -4.15
C2    -0.89  -1.84  -3.39
C3    0.21   -1.71  -2.43
C4    -0.29  -1.53  -1.03
C5    0.02   -0.52  -0.19
C6    0.89   0.60   -0.49
C7    1.19   1.57   0.39
C8    0.70   1.63   1.73
C9    0.29   1.71   2.86
C10   -0.20  1.81   4.23
H11   -2.62  -2.04  -4.83
H12   0.85   -0.88  -2.74
H13   0.83   -2.61  -2.49
H14   -0.97  -2.30  -0.68
H15   -0.41  -0.53  0.80
H16   1.33   0.67   -1.47
H17   1.85   2.37   0.09
H18   -0.71  0.90   4.53
H19   -0.89  2.65   4.33
H20   0.63   1.98   4.92

**C[Si](C)(C)[C@@H]1C=C(CO)C1**

4.39 eV higher:
atom  x (Å)  y (Å)  z (Å)
C1    -0.60  -1.32  1.62
Si2   0.71   0.19   1.26
C3    2.43   -0.47  1.52
C4    0.33   1.59   2.52
C5    0.41   0.77   -0.31
C6    -0.96  0.92   -0.84
C7    -0.85  -0.04  -1.70
C8    -1.95  -0.64  -2.69
O9    -1.46  -0.54  -4.22
C10   0.42   -0.48  -1.56
H11   -0.46  -1.64  2.58
H12   -1.60  -0.84  1.57
H13   -0.41  -1.98  1.02
H14   2.63   -0.79  2.43
H15   3.10   0.33   1.26
H16   2.55   -1.34  0.79
H17   -0.59  2.00   2.47
H18   0.49   1.32   3.58
H19   1.03   2.53   2.41
H20   1.05   1.67   -0.73
H21   -1.66  1.52   -0.51
H22   -2.92  0.01   -2.56
H23   -2.13  -1.55  -2.46
H24   -1.31  0.37   -4.32
H25   1.12   -0.20  -2.31
H26   0.62   -1.36  -1.08

Relaxed:
atom  x (Å)  y (Å)  z (Å)
C1    -0.54  -1.22  1.68
Si2   0.67   0.15   1.34
C3    2.42   -0.47  1.56
C4    0.35   1.57   2.51
C5    0.46   0.75   -0.43
C6    -0.97  1.00   -0.89
C7    -0.97  0.00   -1.79
C8    -1.98  -0.57  -2.71
O9    -1.56  -0.53  -4.07
C10   0.47   -0.38  -1.52
H11   -0.41  -1.60  2.70
H12   -1.57  -0.88  1.59
H13   -0.40  -2.06  1.00
H14   2.60   -0.80  2.58
H15   3.15   0.32   1.33
H16   2.63   -1.31  0.90
H17   -0.66  1.97   2.39
H18   0.45   1.25   3.55
H19   1.05   2.39   2.35
H20   1.15   1.57   -0.64
H21   -1.72  1.70   -0.57
H22   -2.94  -0.04  -2.58
H23   -2.15  -1.62  -2.50
H24   -1.33  0.38   -4.27
H25   1.16   -0.19  -2.35
H26   0.63   -1.40  -1.16